Tautomeric equilibria (calculated, gas phase, 298.15 K, machine-learned potential, ±1.7 kJ/mol)

| tautomer A | tautomer B | ΔH (A to B) (kJ/mol) | ΔG (A to B) (kJ/mol) |
| --- | --- | --- | --- |
| CC(N)C(=O)OCC=O | CC(N)C(=O)OC=CO | 29 | 28 |
| CC(N)C(=O)OCC=O | CC(=N)C(O)OC=CO | 96 | 98 |
| CC(N)C(=O)OCC=O | CC(N)=C(O)OC=CO | 122 | 122 |
| CC(N)C(=O)OCC=O | CC(N)=C(O)OCC=O | 98 | 100 |